## Computed proton affinities of CN(C)c1ccc(Oc2ccccc2)[nH]1 (gas phase, 298.15 K, machine-learned potential, ±3 kJ/mol)

ion formed: atom, proton affinity (kJ/mol)
- C[NH+](C)c1ccc(Oc2ccccc2)[nH]1: N, 930
- CN(C)c1ccc([OH+]c2ccccc2)[nH]1: O, 781